# Calculated enthalpies of homolysis (isolated molecules, 298.15 K, ±2 kJ/mol)

## Sc1cccc(NCBr)c1

bond	radicals formed	enthalpy of homolysis (kJ/mol)
C-Br	[CH2]Nc1cccc(S)c1 + [Br] (bromine atom)	273
C-N	[NH]c1cccc(S)c1 + [CH2]Br	321
S-H	[S]c1cccc(NCBr)c1 + [H] (hydrogen atom)	338
C-S	[SH] (sulfanyl radical) + BrCNc1c[c]ccc1	368
N-H	Sc1cccc([N]CBr)c1 + [H] (hydrogen atom)	385
C-H	Sc1cccc(N[CH]Br)c1 + [H] (hydrogen atom)	403
C-N	Sc1c[c]ccc1 + [NH]CBr	434
C-H	Sc1c[c]cc(NCBr)c1 + [H] (hydrogen atom)	472
C-H	Sc1[c]c(NCBr)ccc1 + [H] (hydrogen atom)	473
C-H	Sc1[c]ccc(NCBr)c1 + [H] (hydrogen atom)	477
C-H	Sc1cc[c]c(NCBr)c1 + [H] (hydrogen atom)	477

## CSC(=O)CBr

bond	radicals formed	enthalpy of homolysis (kJ/mol)
C-Br	[CH2]C(=O)SC + [Br] (bromine atom)	259
C-S	C[S] + O=[C]CBr	306
C-S	[CH3] (methyl radical) + O=C([S])CBr	317
C-C	CS[C]=O + [CH2]Br	330
C-H	CSC(=O)[CH]Br + [H] (hydrogen atom)	382
C-H	[CH2]SC(=O)CBr + [H] (hydrogen atom)	401

## C#CCC(CN)Cc1ccc(C)cc1

bond	radicals formed	enthalpy of homolysis (kJ/mol)
C-C	C#CC[CH]CN + [CH2]c1ccc(C)cc1	329
C-C	C#C[CH2] + Cc1ccc(C[CH]CN)cc1	332
C-C	C#CC[CH]Cc1ccc(C)cc1 + [CH2]N	348
C-N	C#CCC([CH2])Cc1ccc(C)cc1 + [NH2] (amino radical)	361
C-H	C#CCC([CH]c1ccc(C)cc1)CN + [H] (hydrogen atom)	372
C-H	C#CCC(CN)Cc1ccc([CH2])cc1 + [H] (hydrogen atom)	374
C-H	C#C[CH]C(CN)Cc1ccc(C)cc1 + [H] (hydrogen atom)	376
C-H	C#CCC([CH]N)Cc1ccc(C)cc1 + [H] (hydrogen atom)	386
C-H	C#CC[C](CN)Cc1ccc(C)cc1 + [H] (hydrogen atom)	411
N-H	C#CCC(C[NH])Cc1ccc(C)cc1 + [H] (hydrogen atom)	415
C-C	C#CCC(CN)Cc1cc[c]cc1 + [CH3] (methyl radical)	432
C-C	C#CCC([CH2])CN + Cc1cc[c]cc1	437
C-H	C#CCC(CN)Cc1[c]cc(C)cc1 + [H] (hydrogen atom)	470
C-H	C#CCC(CN)Cc1c[c]c(C)cc1 + [H] (hydrogen atom)	470
C-C	[C]#C + [CH2]C(CN)Cc1ccc(C)cc1	527
C-H	[C]#CCC(CN)Cc1ccc(C)cc1 + [H] (hydrogen atom)	556

## CC(=O)NCSCc1ccco1

bond	radicals formed	enthalpy of homolysis (kJ/mol)
C-S	CC(=O)NC[S] + [CH2]c1ccco1	256
C-S	[CH2]NC(C)=O + [S]Cc1ccco1	297
C-H	CC(=O)NCS[CH]c1ccco1 + [H] (hydrogen atom)	351
C-C	[CH3] (methyl radical) + O=[C]NCSCc1ccco1	371
C-N	CC([NH])=O + [CH2]SCc1ccco1	380
C-H	CC(=O)N[CH]SCc1ccco1 + [H] (hydrogen atom)	381
C-N	C[C]=O (acetyl radical) + [NH]CSCc1ccco1	407
C-H	[CH2]C(=O)NCSCc1ccco1 + [H] (hydrogen atom)	415
C-C	[CH2]SCNC(C)=O + [c]1ccco1	445
N-H	CC(=O)[N]CSCc1ccco1 + [H] (hydrogen atom)	449
C-H	CC(=O)NCSCc1cc[c]o1 + [H] (hydrogen atom)	500
C-H	CC(=O)NCSCc1c[c]co1 + [H] (hydrogen atom)	501
C-H	CC(=O)NCSCc1[c]cco1 + [H] (hydrogen atom)	508

## Oc1nccc(C2CC2)n1

bond	radicals formed	enthalpy of homolysis (kJ/mol)
C-H	Oc1nccc([C]2CC2)n1 + [H] (hydrogen atom)	430
O-H	[O]c1nccc(C2CC2)n1 + [H] (hydrogen atom)	433
C-H	Oc1n[c]cc(C2CC2)n1 + [H] (hydrogen atom)	450
C-H	Oc1nccc(C2[CH]C2)n1 + [H] (hydrogen atom)	457
C-C	Oc1n[c]ccn1 + [CH]1CC1	470
C-H	Oc1nc[c]c(C2CC2)n1 + [H] (hydrogen atom)	485
C-O	[OH] (hydroxyl radical) + [c]1nccc(C2CC2)n1	493

## CS(=O)(=O)CCCC[N+](=O)[O-]

bond	radicals formed	enthalpy of homolysis (kJ/mol)
C-N	[CH2]CCCS(C)(=O)=O + O=[N+][O-]	267
C-S	[CH3] (methyl radical) + O=[N+]([O-])CCCC[S](=O)=O	302
C-S	C[S](=O)=O + [CH2]CCC[N+](=O)[O-]	308
C-C	[CH2]CS(C)(=O)=O + [CH2]C[N+](=O)[O-]	382
C-C	[CH2]CCS(C)(=O)=O + [CH2][N+](=O)[O-]	387
C-C	[CH2]S(C)(=O)=O + [CH2]CC[N+](=O)[O-]	395
C-H	CS(=O)(=O)CCC[CH][N+](=O)[O-] + [H] (hydrogen atom)	407
C-H	CS(=O)(=O)C[CH]CC[N+](=O)[O-] + [H] (hydrogen atom)	412
C-H	CS(=O)(=O)CC[CH]C[N+](=O)[O-] + [H] (hydrogen atom)	418
C-H	CS(=O)(=O)[CH]CCC[N+](=O)[O-] + [H] (hydrogen atom)	420
C-H	[CH2]S(=O)(=O)CCCC[N+](=O)[O-] + [H] (hydrogen atom)	439